Reaction enthalpies from bond strengths (calculated, gas phase, 298.15 K, bond dissociation enthalpies in kcal/mol, from a machine-learned potential, ±0.5 kcal/mol)

CC(N)CCC(C)(C)C + [H][H] -> CC(C)N + CC(C)(C)C
Broken: C-C in CC(N)CCC(C)(C)C 89.3, H-H in [H][H] 104.1
Formed: C-H in CC(C)N 102.3, C-H in CC(C)(C)C 102.5
ΔH = 193.4 - 204.8 = -11.4 kcal/mol

CC(N)CCC1CC1 + OO -> OCC1CC1 + CC(N)CO
Broken: C-C in CC(N)CCC1CC1 86.8, O-O in OO 50.1
Formed: C-O in OCC1CC1 91.9, C-O in CC(N)CO 97.1
ΔH = 136.9 - 189.0 = -52.1 kcal/mol

CC(N)CCS(C)(=O)=O + CCl -> CC + CS(=O)(=O)CCC(N)Cl
Broken: C-C in CC(N)CCS(C)(=O)=O 83.7, C-Cl in CCl 83.6
Formed: C-C in CC 90.0, C-Cl in CS(=O)(=O)CCC(N)Cl 82.2
ΔH = 167.3 - 172.2 = -4.9 kcal/mol

CC(O)CCCl + BrBr -> ClCCBr + CC(O)Br
Broken: C-C in CC(O)CCCl 86.9, Br-Br in BrBr 46.0
Formed: C-Br in ClCCBr 70.1, C-Br in CC(O)Br 69.8
ΔH = 132.9 - 139.9 = -7.0 kcal/mol